Bond lengths and angles, calculated (gas phase, atoms numbered as in the SMILES, hydrogens last)

C[P@@]([C@H](Cl)S(C)(=O)=O)[C@@]1(/C=N\O)CCNC1:

bond,length (Å)
C1-P2,1.840
P2-C3,1.883
C3-Cl4,1.779
C3-S5,1.801
S5-C6,1.761
S5=O7,1.436
S5=O8,1.429
P2-C9,1.879
C9-C10,1.506
C10=N11,1.278
N11-O12,1.407
C9-C13,1.546
C13-C14,1.533
C14-N15,1.461
N15-C16,1.455
C16-C9,1.583

angle,value (degrees)
C1-P2-C3,95.5
C1-P2-C9,100.4
C3-P2-C9,104.2
P2-C3-Cl4,106.3
P2-C3-S5,116.9
Cl4-C3-S5,109.0
C3-S5-C6,104.6
C3-S5-O7,105.2
C3-S5-O8,108.6
C6-S5-O7,109.2
C6-S5-O8,108.7
O7-S5-O8,119.5
P2-C9-C10,108.9
P2-C9-C13,115.9

C[P@@]([C@@H](F)NC(=O)Nc1nn[nH]n1)n1cnnc1C=O:

bond,length (Å)
C1-P2,1.811
P2-C3,1.866
C3-F4,1.389
C3-N5,1.408
N5-C6,1.372
C6=O7,1.209
C6-N8,1.392
N8-C9,1.373
C9:N10,1.352
N10:N11,1.314
N11:N12,1.308
N12:N13,1.326
P2-N14,1.773
N14:C15,1.370
C15:N16,1.307
N16:N17,1.370
N17:C18,1.313
C18-C19,1.474
C19=O20,1.206
N13:C9,1.324
C18:N14,1.384

angle,value (degrees)
C1-P2-C3,101.7
C1-P2-N14,104.2
C3-P2-N14,99.7
P2-C3-F4,112.8
P2-C3-N5,108.3
F4-C3-N5,111.2
C3-N5-C6,122.1
N5-C6-O7,124.6
N5-C6-N8,114.3
O7-C6-N8,121.0
C6-N8-C9,128.2
N8-C9-N10,122.5
N8-C9-N13,124.8
N10-C9-N13,112.7

C[P@@]([C@@H](F)OC[C@H](F)CS(C)(=O)=O)n1cnnn1:

bond,length (Å)
C1-P2,1.822
P2-C3,1.871
C3-F4,1.389
C3-O5,1.367
O5-C6,1.422
C6-C7,1.514
C7-F8,1.385
C7-C9,1.528
C9-S10,1.781
S10-C11,1.760
S10=O12,1.433
S10=O13,1.440
P2-N14,1.762
N14:C15,1.343
C15:N16,1.314
N16:N17,1.361
N17:N18,1.287
N18:N14,1.357

angle,value (degrees)
C1-P2-C3,98.3
C1-P2-N14,98.3
C3-P2-N14,94.2
P2-C3-F4,106.0
P2-C3-O5,110.9
F4-C3-O5,110.4
C3-O5-C6,115.1
O5-C6-C7,105.8
C6-C7-F8,106.9
C6-C7-C9,112.5
F8-C7-C9,108.9
C7-C9-S10,110.7
C9-S10-C11,103.1
C9-S10-O12,108.0

C[P@@]([C@H](F)OC[C@@H](F)CS(C)(=O)=O)n1cnnn1:

bond,length (Å)
C1-P2,1.820
P2-C3,1.861
C3-F4,1.387
C3-O5,1.370
O5-C6,1.427
C6-C7,1.511
C7-F8,1.389
C7-C9,1.519
C9-S10,1.783
S10-C11,1.763
S10=O12,1.431
S10=O13,1.438
P2-N14,1.760
N14:C15,1.347
C15:N16,1.311
N16:N17,1.362
N17:N18,1.288
N18:N14,1.358

angle,value (degrees)
C1-P2-C3,98.8
C1-P2-N14,99.2
C3-P2-N14,94.1
P2-C3-F4,107.0
P2-C3-O5,107.2
F4-C3-O5,110.5
C3-O5-C6,114.9
O5-C6-C7,110.1
C6-C7-F8,108.4
C6-C7-C9,112.8
F8-C7-C9,108.3
C7-C9-S10,112.4
C9-S10-C11,104.3
C9-S10-O12,107.3

C[P@@]([C@@H](S)C#N)[C@]1(/C=N/O)CC[C@H](S)O[C@H](OC(F)(F)F)[C@H]1Cl:

bond,length (Å)
C1-P2,1.831
P2-C3,1.880
C3-S4,1.829
C3-C5,1.454
C5#N6,1.158
P2-C7,1.914
C7-C8,1.499
C8=N9,1.273
N9-O10,1.399
C7-C11,1.556
C11-C12,1.534
C12-C13,1.528
C13-S14,1.805
C13-O15,1.418
O15-C16,1.400
C16-O17,1.415
O17-C18,1.344
C18-F19,1.338
C18-F20,1.336
C18-F21,1.317
C16-C22,1.527
C22-Cl23,1.786
C22-C7,1.546

angle,value (degrees)
C1-P2-C3,99.0
C1-P2-C7,103.9
C3-P2-C7,104.1
P2-C3-S4,108.3
P2-C3-C5,114.2
S4-C3-C5,108.0
C3-C5-N6,176.5
P2-C7-C8,111.3
P2-C7-C11,109.1
P2-C7-C22,102.8
C8-C7-C11,107.2
C8-C7-C22,114.9
C11-C7-C22,111.4
C7-C8-N9,121.6

C[P@@]([C@@H](S)C(N)=O)[C@@]1(Br)CCCC[C@H]([Si](C)(C)C)C[C@H]1C(C)(C)C:

bond,length (Å)
C1-P2,1.837
P2-C3,1.877
C3-S4,1.820
C3-C5,1.517
C5-N6,1.357
C5=O7,1.218
P2-C8,1.903
C8-Br9,2.015
C8-C10,1.530
C10-C11,1.540
C11-C12,1.528
C12-C13,1.541
C13-C14,1.534
C14-Si15,1.890
Si15-C16,1.871
Si15-C17,1.871
Si15-C18,1.871
C14-C19,1.547
C19-C20,1.553
C20-C21,1.575
C21-C22,1.538
C21-C23,1.532
C21-C24,1.534
C20-C8,1.569

angle,value (degrees)
C1-P2-C3,100.7
C1-P2-C8,101.7
C3-P2-C8,106.6
P2-C3-S4,105.8
P2-C3-C5,119.6
S4-C3-C5,108.9
C3-C5-N6,114.8
C3-C5-O7,122.5
N6-C5-O7,122.6
P2-C8-Br9,102.7
P2-C8-C10,113.0
P2-C8-C20,113.8
Br9-C8-C10,105.7
Br9-C8-C20,107.9